# Enthalpies of homolysis (calculated, isolated molecules, 298.15 K, from a machine-learned potential, ±0.5 kcal/mol)

## NCc1cnc(N)cn1

bond,radicals formed,enthalpy of homolysis (kcal/mol)
C-N,[NH2] (amino radical) + [CH2]c1cnc(N)cn1,72.6
C-C,[CH2]N + Nc1cn[c]cn1,92.9
C-N,NCc1cn[c]cn1 + [NH2] (amino radical),104.0
N-H,[NH]Cc1cnc(N)cn1 + [H] (hydrogen atom),99.2
C-H,N[CH]c1cnc(N)cn1 + [H] (hydrogen atom),76.5
C-H,NCc1[c]nc(N)cn1 + [H] (hydrogen atom),106.8
N-H,[NH]c1cnc(CN)cn1 + [H] (hydrogen atom),93.2
C-H,NCc1cnc(N)[c]n1 + [H] (hydrogen atom),104.4

## NCc1cnc(S)cn1

bond,radicals formed,enthalpy of homolysis (kcal/mol)
C-N,[NH2] (amino radical) + [CH2]c1cnc(S)cn1,73.5
C-C,[CH2]N + Sc1cn[c]cn1,93.7
C-S,NCc1cn[c]cn1 + [SH] (sulfanyl radical),84.8
N-H,[NH]Cc1cnc(S)cn1 + [H] (hydrogen atom),100.0
C-H,N[CH]c1cnc(S)cn1 + [H] (hydrogen atom),75.6
C-H,NCc1[c]nc(S)cn1 + [H] (hydrogen atom),107.8
S-H,NCc1cnc([S])cn1 + [H] (hydrogen atom),85.2
C-H,NCc1cnc(S)[c]n1 + [H] (hydrogen atom),107.0